**Calculated effects of one substituent (gas phase, 298.15 K, ±0.02 eV)**

Bond dissociation enthalpy:

| substituent | molecule | product | bond dissociation enthalpy (eV) |
| --- | --- | --- | --- |
| dimethylamino | CC(C)c1ccnc(N(C)C)n1 | CC(C)c1c[c]nc(N(C)C)n1 + [H] | 4.579 |
| ethyl | CCc1nccc(C(C)C)n1 | CCc1n[c]cc(C(C)C)n1 + [H] | 4.600 |
| aminomethyl | CC(C)c1ccnc(CN)n1 | CC(C)c1c[c]nc(CN)n1 + [H] | 4.607 |
| benzyl | CC(C)c1ccnc(Cc2ccccc2)n1 | CC(C)c1c[c]nc(Cc2ccccc2)n1 + [H] | 4.611 |
| methylthio | CSc1nccc(C(C)C)n1 | CSc1n[c]cc(C(C)C)n1 + [H] | 4.617 |
| methoxy | COc1nccc(C(C)C)n1 | COc1n[c]cc(C(C)C)n1 + [H] | 4.619 |
| H | CC(C)c1ccncn1 | CC(C)c1c[c]ncn1 + [H] | 4.621 |
| methoxycarbonyl | COC(=O)c1nccc(C(C)C)n1 | COC(=O)c1n[c]cc(C(C)C)n1 + [H] | 4.627 |
| formyl | CC(C)c1ccnc(C=O)n1 | CC(C)c1c[c]nc(C=O)n1 + [H] | 4.630 |
| chloro | CC(C)c1ccnc(Cl)n1 | CC(C)c1c[c]nc(Cl)n1 + [H] | 4.659 |

Proton affinity:

| substituent | molecule | product | proton affinity (eV) |
| --- | --- | --- | --- |
| methylsulfonyl | Cc1cc(S(C)(=O)=O)on1 | Cc1cc(S(C)(=O)=O)o[nH+]1 | 8.682 |
| formyl | Cc1cc(C=O)on1 | Cc1cc(C=O)o[nH+]1 | 8.728 |
| carboxy | Cc1cc(C(=O)O)on1 | Cc1cc(C(=O)O)o[nH+]1 | 8.817 |
| methoxycarbonyl | COC(=O)c1cc(C)no1 | COC(=O)c1cc(C)[nH+]o1 | 8.970 |
| hydroxymethyl | Cc1cc(CO)on1 | Cc1cc(CO)o[nH+]1 | 9.215 |
| methylthio | CSc1cc(C)no1 | CSc1cc(C)[nH+]o1 | 9.300 |
| ethyl | CCc1cc(C)no1 | CCc1cc(C)[nH+]o1 | 9.320 |
| aminomethyl | Cc1cc(CN)on1 | Cc1cc(CN)o[nH+]1 | 9.321 |
| acetamido | CC(=O)Nc1cc(C)no1 | CC(=O)Nc1cc(C)[nH+]o1 | 9.340 |
| benzyl | Cc1cc(Cc2ccccc2)on1 | Cc1cc(Cc2ccccc2)o[nH+]1 | 9.364 |
| cyclopropyl | Cc1cc(C2CC2)on1 | Cc1cc(C2CC2)o[nH+]1 | 9.415 |
| dimethylamino | Cc1cc(N(C)C)on1 | Cc1cc(N(C)C)o[nH+]1 | 9.759 |